Geometry and vibrations of CO/C(Cc1ccc(C#N)cc1)=N/CSC, C12H14N2OS, calculated (isolated molecules, Å, at the energy minimum)

Frequencies (harmonic, cm-1): 15, 32, 41, 59, 71, 103, 114, 144, 163, 182, 200, 222, 253, 264, 292, 352, 407, 408, 414, 456, 497, 548, 556, 609, 655, 684, 713, 718, 758, 771, 825, 840, 859, 871, 910, 943, 979, 981, 996, 1030, 1042, 1056, 1102, 1129, 1184, 1188, 1200, 1218, 1224, 1228, 1250, 1295, 1302, 1325, 1348, 1357, 1366, 1445, 1472, 1477, 1487, 1490, 1492, 1504, 1508, 1547, 1611, 1659, 1717, 2280, 3041, 3049, 3059, 3069, 3105, 3123, 3138, 3140, 3154, 3172, 3179, 3189, 3209, 3210
Zero-point energy: 150.5 kcal/mol
Entropy at 298.15 K (vibrations below 60 cm^-1 counted as 60): 550.1 J/(mol K)
Rotational constants (GHz): 0.829, 0.234, 0.198

30
CO/C(Cc1ccc(C#N)cc1)=N/CSC C12H14N2OS
H -3.793 -0.448 1.762
C -1.590 -2.936 1.073
C -1.113 -0.975 -0.262
H -1.363 -3.952 1.363
H 1.444 -0.675 0.624
C -2.662 -2.270 1.667
H 0.008 -2.802 -0.344
C -0.825 -2.285 0.115
H 4.670 1.394 -0.052
C -2.961 -0.957 1.298
H 0.571 -0.900 -1.587
S 3.248 -0.377 -0.850
H 5.015 0.918 -1.725
H 2.570 0.530 1.247
N 1.229 1.316 -0.110
C 2.032 0.206 0.358
H 3.610 1.945 -1.373
H -2.419 0.699 0.054
C 4.225 1.127 -1.008
H -0.878 -0.113 -2.207
C -0.221 3.366 -0.846
H 0.772 3.629 -1.203
C 0.222 1.061 -0.838
C -3.455 -2.933 2.661
H -0.226 3.421 0.241
O -0.575 2.053 -1.280
N -4.096 -3.466 3.465
C -2.189 -0.318 0.340
H -0.971 4.023 -1.272
C -0.280 -0.280 -1.312